## Isomers (computed, isolated molecules, 298.15 K, from a machine-learned potential, ±0.009 eV)

### C6H9F3O2S

| isomer | ΔH relative to the lowest isomer listed (eV) |
| --- | --- |
| O[C@@H]1CCC[C@@H](OC(F)(F)F)S1 | 0.033 |
| O[C@@H]1CCC[C@H](OC(F)(F)F)S1 | 0.000 |

### C13H16FNO

| isomer | ΔH relative to the lowest isomer listed (eV) |
| --- | --- |
| C=CO[C@@H](/C=C\N(C)C)c1ccc(F)cc1 | 0.191 |
| C=CO[C@@H](/C=C/N(C)C)c1ccc(F)cc1 | 0.000 |

### C7H11F2NO

| isomer | ΔH relative to the lowest isomer listed (eV) |
| --- | --- |
| NC[C@@H]1CC[C@H](C(F)F)C1=O | 0.063 |
| NC[C@@H]1CC[C@@H](C(F)F)C1=O | 0.000 |

### C9H13FO2Si

| isomer | ΔH relative to the lowest isomer listed (eV) |
| --- | --- |
| O[C@H](C[SiH3])[C@@H](O)c1ccc(F)cc1 | 0.047 |
| O[C@@H](C[SiH3])[C@@H](O)c1ccc(F)cc1 | 0.000 |

### C6H9ClO

| isomer | ΔH relative to the lowest isomer listed (eV) |
| --- | --- |
| CC/C=C\C(=O)CCl | 0.090 |
| CC/C=C/C(=O)CCl | 0.000 |

### C8H10O2S

| isomer | ΔH relative to the lowest isomer listed (eV) |
| --- | --- |
| CS[C@@H](O)/C=C\c1ccco1 | 0.122 |
| CS[C@@H](O)/C=C/c1ccco1 | 0.000 |

### C10H9NO5

| isomer | ΔH relative to the lowest isomer listed (eV) |
| --- | --- |
| O=C(O)C[C@@H]1C(=O)NC(=O)[C@@H]1c1ccco1 | 0.019 |
| O=C(O)C[C@@H]1C(=O)NC(=O)[C@H]1c1ccco1 | 0.000 |

### C9H15N

| isomer | ΔH relative to the lowest isomer listed (eV) |
| --- | --- |
| CC(C)(C)C/C=C\CC#N | 0.065 |
| CC(C)(C)C/C=C/CC#N | 0.000 |